## Computed electron affinities of radicals (isolated molecules, 298.15 K, ±2 kJ/mol)

radical: anion, electron affinity (kJ/mol)
- [C]#CC(=O)CCC(=O)Br: [C-]#CC(=O)CCC(=O)Br, 386
- C#CC(=O)[CH]CC(=O)Br: C#CC(=O)[CH-]CC(=O)Br, 266
- C#CC(=O)C[CH]C(=O)Br: C#CC(=O)C[CH-]C(=O)Br, 283